## Conformers, calculated (gas phase, atoms numbered as in the SMILES, hydrogens last, from a machine-learned potential, ±0.1 kcal/mol)

### C1C[C@@H]2CC[C@@H]3CC[C@@H]3C[C@H]2CCO1

conformer,shape,relative energy (kcal/mol)
1,differs in other angles,0.00
2,differs in other angles,0.30
3,differs in other angles,3.57
4,differs in other angles,3.73

### C1C[C@@H]2CC[C@@H]3CC[C@H]3C[C@@H]2CCO1

conformer,shape,relative energy (kcal/mol)
1,differs in other angles,0.00
2,differs in other angles,0.24
3,differs in other angles,2.88
4,differs in other angles,3.45
5,differs in other angles,4.40

### O=[N+]([O-])[C@@H]1CC[C@@H]2[C@@H]3OC[C@@]3(C(F)(F)F)CC[C@@]21F

conformer,shape,relative energy (kcal/mol)
1,O1-N2-C4-C5 29°; C10-C11-C12-F13 74°; C6 on C7 axial; O9 on C8 equatorial; C10 on C11 equatorial; C12 on C11 axial; F19 on C18 axial; C4 on C18 equatorial,0.00
2,O1-N2-C4-C5 -158°; C10-C11-C12-F13 -52°; C6 on C7 axial; O9 on C8 equatorial; C10 on C11 equatorial; C12 on C11 axial; F19 on C18 axial; C4 on C18 equatorial,0.79

### O=[N+]([O-])[C@@H]1CC[C@@H]2[C@H]3OC[C@]3(C(F)(F)F)CC[C@@]21F

conformer,shape,relative energy (kcal/mol)
1,O1-N2-C4-C5 -136°; C10-C11-C12-F13 -76°,0.00
2,O1-N2-C4-C5 17°; C10-C11-C12-F13 165°,1.20
3,O1-N2-C4-C5 69°; C10-C11-C12-F13 167°,2.14
4,O1-N2-C4-C5 -139°; C10-C11-C12-F13 48°,3.10